Geometry, calculated (isolated molecules, Å, at the energy minimum)

24
C7H15NO
H 0.68 1.78 0.68
H 2.08 -1.85 0.53
C -1.38 0.32 -0.47
H -1.51 2.63 0.83
H 2.73 -0.21 0.53
N -2.38 0.80 0.47
H -0.34 -1.09 0.77
H -1.12 1.16 -1.13
C 0.34 0.88 1.22
H 0.24 -2.46 -1.30
C -0.10 -0.18 0.21
H -2.55 2.02 2.15
H -1.83 -0.45 -1.08
C -1.82 1.74 1.40
H 1.24 0.42 -1.34
H -2.77 0.02 0.99
C 1.01 -0.50 -0.79
H 1.16 0.53 1.84
C 2.29 -0.98 -0.10
H 3.03 -1.27 -0.84
O -0.70 1.24 2.11
H 1.38 -1.81 -2.47
C 0.56 -1.55 -1.81
H -0.26 -1.20 -2.42

Structure: CC(C)[C@@H]1CNCOC1

31
C9H19NOS
C -2.95 1.07 0.16
H 1.09 1.14 -2.70
H 2.72 1.44 -2.11
C 1.50 0.23 -0.79
H 2.06 -1.90 -0.75
H 0.18 2.19 0.16
H -1.80 -0.64 1.90
O 0.61 -0.28 2.55
H -3.84 1.45 -0.33
N -1.81 1.83 -0.26
C 0.03 0.09 -0.36
H -0.53 -0.06 -1.29
C -1.69 -1.25 1.00
S -2.97 -0.74 -0.17
H 1.37 2.33 -1.43
C -0.25 -1.17 0.48
C 0.70 -1.38 1.65
H -3.07 1.18 1.24
H -0.65 1.25 1.36
H -1.92 -2.28 1.28
H 1.73 -1.49 1.30
H -1.77 1.86 -1.27
C -0.53 1.38 0.29
H 0.43 -2.31 2.17
H 1.41 -1.33 -2.28
C 1.68 1.36 -1.80
H -0.10 -2.04 -0.18
H 3.05 -0.90 -1.80
H 1.18 -0.45 3.30
H 2.11 0.46 0.10
C 2.04 -1.05 -1.43

Structure: CC(C)[C@@H]1CNCSC[C@@H]1CO